Calculated dissociation curves (isolated molecules, molecules kept rigid in the shapes that they have in contact, zero with the same shapes far apart, machine-learned potential, ±0.1 kcal/mol)

C#CC=C and dimethylamine (CNC), H···N:

| distance (Å) | interaction energy (kcal/mol) |
| --- | --- |
| 1.77 | -1.7 |
| 1.97 | -4.1 |
| 2.17 | -4.6 |
| 2.37 | -4.3 |
| 2.57 | -3.8 |
| 2.87 | -2.8 |
| 3.17 | -2.1 |
| 3.67 | -1.2 |
| 4.17 | -0.7 |
| 5.17 | -0.3 |
| 6.17 | -0.1 |
| 8.17 | 0.0 |

C=C(C)[C@@H]1CO1 and tetrahydrofuran (C1CCOC1), C···C:

| distance (Å) | interaction energy (kcal/mol) |
| --- | --- |
| 2.93 | -1.9 |
| 3.13 | -4.1 |
| 3.33 | -4.6 |
| 3.53 | -4.3 |
| 3.73 | -3.8 |
| 4.03 | -2.9 |
| 4.33 | -2.1 |
| 4.83 | -1.2 |
| 5.33 | -0.7 |
| 6.33 | -0.3 |
| 7.33 | -0.1 |
| 9.33 | 0.0 |

C=CC(=S)CBr and hydrogen bromide (Br), S···Br:

| distance (Å) | interaction energy (kcal/mol) |
| --- | --- |
| 3.41 | -2.3 |
| 3.61 | -4.2 |
| 3.81 | -4.6 |
| 4.01 | -4.4 |
| 4.21 | -3.8 |
| 4.51 | -2.9 |
| 4.81 | -2.1 |
| 5.31 | -1.2 |
| 5.81 | -0.7 |
| 6.81 | -0.2 |
| 7.81 | -0.1 |
| 9.81 | 0.0 |

pyrrole (c1cc[nH]c1) and carbon dioxide (O=C=O), C···C:

| distance (Å) | interaction energy (kcal/mol) |
| --- | --- |
| 2.85 | -1.5 |
| 3.05 | -3.0 |
| 3.25 | -3.4 |
| 3.45 | -3.1 |
| 3.65 | -2.7 |
| 3.95 | -2.1 |
| 4.25 | -1.5 |
| 4.75 | -0.9 |
| 5.25 | -0.6 |
| 6.25 | -0.3 |
| 7.25 | -0.1 |
| 9.25 | 0.0 |